Reaction enthalpies from bond strengths, calculated (isolated molecules, 298.15 K, bond dissociation enthalpies in kJ/mol, from a machine-learned potential, ±1.8 kJ/mol)

CCC(=O)C=O + F -> CF + CC(=O)C=O: ΔH 59.3 kJ/mol
  broken: C-C in CCC(=O)C=O 348.7, F-H in F 570.3
  formed: C-F in CF 461.5, C-H in CC(=O)C=O 398.2